Computed electron affinities of radicals (gas phase, 298.15 K, ±2 kJ/mol)

| radical | anion | electron affinity (kJ/mol) |
| --- | --- | --- |
| [C]#CCC(C)(OC)OC | [C-]#CCC(C)(OC)OC | 292 |
| [C]#CCC(OC)OC | [C-]#CCC(OC)OC | 294 |